Computed conformers of COC(=O)[C@H](O)C(=O)OCc1ccccc1 (gas phase, atoms numbered as in the SMILES, hydrogens last, ±0.4 kJ/mol)

| conformer | shape | relative energy (kJ/mol) |
| --- | --- | --- |
| 1 | C1-O2-C3-O4 4°; O2-C3-C5-O6 -173°; C3-C5-O6-H21 -21°; C3-C5-C7-O8 80°; C5-C7-O9-C10 164°; hydrogen bond O6-H···O4 2.13 Å | 0.0 |
| 2 | C1-O2-C3-O4 1°; O2-C3-C5-O6 -134°; C3-C5-O6-H21 -98°; C3-C5-C7-O8 113°; C5-C7-O9-C10 180°; hydrogen bond O6-H···O8 2.11 Å | 4.2 |
| 3 | C1-O2-C3-O4 1°; O2-C3-C5-O6 -176°; C3-C5-O6-H21 -14°; C3-C5-C7-O8 -121°; C5-C7-O9-C10 176°; hydrogen bond O6-H···O4 2.08 Å | 4.8 |
| 4 | C1-O2-C3-O4 3°; O2-C3-C5-O6 -173°; C3-C5-O6-H21 -17°; C3-C5-C7-O8 38°; C5-C7-O9-C10 -177°; hydrogen bond O6-H···O4 2.09 Å | 4.8 |